**Enthalpies of isomers (computed, isolated molecules, 298.15 K, ±0.3 kcal/mol)**

C17H31N5Si

isomer	relative enthalpy (kcal/mol)
C[Si](C)(C)[C@@H]1CC[C@H]2CCCCC[C@H](Nc3nccnn3)[C@@H]2N1	0.0
C[Si](C)(C)[C@@H]1CC[C@@H]2CCCCC[C@@H](Nc3nccnn3)[C@@H]2N1	3.1
C[Si](C)(C)[C@@H]1CC[C@@H]2CCCCC[C@@H](Nc3nccnn3)[C@H]2N1	4.2
C[Si](C)(C)[C@@H]1CC[C@@H]2CCCCC[C@H](Nc3nccnn3)[C@H]2N1	4.7

C12H13NO5

isomer	relative enthalpy (kcal/mol)
O=C(Cc1ccc([N+](=O)[O-])cc1)C[C@@H](O)[C@@H]1CO1	0.0
O=C(Cc1ccc([N+](=O)[O-])cc1)C[C@@H](O)[C@H]1CO1	0.4

C8H20N2

isomer	relative enthalpy (kcal/mol)
CC(C)(C)C[C@@H](N)CCN	0.0
CN(C)[C@@H](N)CC(C)(C)C	7.1
CC(C)C[C@@H](N)CN(C)C	8.9
CN(C)CCCCCCN	15.1
CC(CN(C)C)CN(C)C	23.3
C[C@@H](CCN(C)C)N(C)C	23.9
CN(C)CCCCN(C)C	24.6
CN(C)CC(C)(C)N(C)C	25.1